Computed deprotonation enthalpies (isolated molecules, 298.15 K, ±1.9 kJ/mol)

**NC(=O)c1ccnnn1**

{"ion_formed": "[NH-]C(=O)c1ccnnn1", "atom": "N", "deprotonation_enthalpy_kj_per_mol": 1465}

**CCCSCC(C)=O**

{"ion_formed": "CCCS[CH-]C(C)=O", "atom": "C", "deprotonation_enthalpy_kj_per_mol": 1491}
{"ion_formed": "[CH2-]C(=O)CSCCC", "atom": "C", "deprotonation_enthalpy_kj_per_mol": 1514}

**CSN1CCC(S)C1**

{"ion_formed": "CSN1CCC([S-])C1", "atom": "S", "deprotonation_enthalpy_kj_per_mol": 1439}